Bond lengths and angles (computed, isolated molecules, atoms numbered as in the SMILES, hydrogens last)

**CO[C@H]1C=N1**

| bond | length (Å) |
| --- | --- |
| C1-O2 | 1.420 |
| O2-C3 | 1.375 |
| C3-C4 | 1.428 |
| C4=N5 | 1.263 |
| N5-C3 | 1.523 |
| C1-H6 | 1.085 |
| C1-H7 | 1.090 |
| C1-H8 | 1.093 |
| C3-H9 | 1.085 |
| C4-H10 | 1.078 |

| angle | value (degrees) |
| --- | --- |
| C1-O2-C3 | 111.6 |
| O2-C3-C4 | 119.2 |
| O2-C3-N5 | 117.7 |
| C4-C3-N5 | 50.5 |
| C3-C4-N5 | 68.6 |
| C4-N5-C3 | 60.9 |

**CN(C)/C=C/[C@H](C=O)[S@](C)=O**

| bond | length (Å) |
| --- | --- |
| C1-N2 | 1.450 |
| N2-C3 | 1.444 |
| N2-C4 | 1.374 |
| C4=C5 | 1.348 |
| C5-C6 | 1.477 |
| C6-C7 | 1.502 |
| C7=O8 | 1.208 |
| C6-S9 | 1.888 |
| S9-C10 | 1.791 |
| S9=O11 | 1.481 |
| C1-H12 | 1.088 |
| C1-H13 | 1.087 |
| C1-H14 | 1.096 |
| C3-H15 | 1.098 |
| C3-H16 | 1.087 |
| C3-H17 | 1.088 |
| C4-H18 | 1.083 |
| C5-H19 | 1.080 |
| C6-H20 | 1.092 |
| C7-H21 | 1.103 |
| C10-H22 | 1.089 |
| C10-H23 | 1.087 |
| C10-H24 | 1.088 |

| angle | value (degrees) |
| --- | --- |
| C1-N2-C3 | 114.9 |
| C1-N2-C4 | 116.1 |
| C3-N2-C4 | 117.1 |
| N2-C4-C5 | 126.8 |
| C4-C5-C6 | 120.3 |
| C5-C6-C7 | 115.8 |
| C5-C6-S9 | 112.5 |
| C7-C6-S9 | 105.8 |
| C6-C7-O8 | 123.9 |
| C6-S9-C10 | 97.4 |
| C6-S9-O11 | 105.1 |
| C10-S9-O11 | 106.4 |

**CN(C)/C=C/[C@H](C=O)[S@@](C)=O**

| bond | length (Å) |
| --- | --- |
| C1-N2 | 1.444 |
| N2-C3 | 1.450 |
| N2-C4 | 1.375 |
| C4=C5 | 1.346 |
| C5-C6 | 1.485 |
| C6-C7 | 1.507 |
| C7=O8 | 1.209 |
| C6-S9 | 1.861 |
| S9-C10 | 1.797 |
| S9=O11 | 1.483 |
| C1-H12 | 1.087 |
| C1-H13 | 1.097 |
| C1-H14 | 1.088 |
| C3-H15 | 1.096 |
| C3-H16 | 1.088 |
| C3-H17 | 1.088 |
| C4-H18 | 1.085 |
| C5-H19 | 1.080 |
| C6-H20 | 1.092 |
| C7-H21 | 1.099 |
| C10-H22 | 1.088 |
| C10-H23 | 1.087 |
| C10-H24 | 1.088 |

| angle | value (degrees) |
| --- | --- |
| C1-N2-C3 | 114.8 |
| C1-N2-C4 | 117.1 |
| C3-N2-C4 | 116.2 |
| N2-C4-C5 | 126.9 |
| C4-C5-C6 | 121.2 |
| C5-C6-C7 | 114.9 |
| C5-C6-S9 | 110.7 |
| C7-C6-S9 | 107.2 |
| C6-C7-O8 | 123.2 |
| C6-S9-C10 | 97.9 |
| C6-S9-O11 | 107.8 |
| C10-S9-O11 | 106.5 |

**CN(C)/C=C\[C@H](C=O)[S@](C)=O**

| bond | length (Å) |
| --- | --- |
| C1-N2 | 1.445 |
| N2-C3 | 1.447 |
| N2-C4 | 1.359 |
| C4=C5 | 1.356 |
| C5-C6 | 1.491 |
| C6-C7 | 1.508 |
| C7=O8 | 1.208 |
| C6-S9 | 1.856 |
| S9-C10 | 1.788 |
| S9=O11 | 1.488 |
| C1-H12 | 1.096 |
| C1-H13 | 1.089 |
| C1-H14 | 1.088 |
| C3-H15 | 1.087 |
| C3-H16 | 1.095 |
| C3-H17 | 1.089 |
| C4-H18 | 1.084 |
| C5-H19 | 1.082 |
| C6-H20 | 1.090 |
| C7-H21 | 1.104 |
| C10-H22 | 1.088 |
| C10-H23 | 1.087 |
| C10-H24 | 1.088 |

| angle | value (degrees) |
| --- | --- |
| C1-N2-C3 | 115.7 |
| C1-N2-C4 | 122.4 |
| C3-N2-C4 | 117.9 |
| N2-C4-C5 | 132.9 |
| C4-C5-C6 | 131.1 |
| C5-C6-C7 | 108.4 |
| C5-C6-S9 | 116.2 |
| C7-C6-S9 | 110.1 |
| C6-C7-O8 | 124.1 |
| C6-S9-C10 | 98.9 |
| C6-S9-O11 | 105.0 |
| C10-S9-O11 | 106.2 |

**CN(C)/C=C\[C@H](C=O)[S@@](C)=O**

| bond | length (Å) |
| --- | --- |
| C1-N2 | 1.451 |
| N2-C3 | 1.446 |
| N2-C4 | 1.375 |
| C4=C5 | 1.350 |
| C5-C6 | 1.486 |
| C6-C7 | 1.510 |
| C7=O8 | 1.208 |
| C6-S9 | 1.862 |
| S9-C10 | 1.797 |
| S9=O11 | 1.483 |
| C1-H12 | 1.088 |
| C1-H13 | 1.087 |
| C1-H14 | 1.096 |
| C3-H15 | 1.088 |
| C3-H16 | 1.096 |
| C3-H17 | 1.087 |
| C4-H18 | 1.083 |
| C5-H19 | 1.081 |
| C6-H20 | 1.089 |
| C7-H21 | 1.099 |
| C10-H22 | 1.088 |
| C10-H23 | 1.087 |
| C10-H24 | 1.088 |

| angle | value (degrees) |
| --- | --- |
| C1-N2-C3 | 113.8 |
| C1-N2-C4 | 116.0 |
| C3-N2-C4 | 120.8 |
| N2-C4-C5 | 132.7 |
| C4-C5-C6 | 130.7 |
| C5-C6-C7 | 113.9 |
| C5-C6-S9 | 111.0 |
| C7-C6-S9 | 106.7 |
| C6-C7-O8 | 123.7 |
| C6-S9-C10 | 98.0 |
| C6-S9-O11 | 107.6 |
| C10-S9-O11 | 107.0 |